## Conformers, calculated (gas phase, atoms numbered as in the SMILES, hydrogens last, from a machine-learned potential, ±0.1 kcal/mol)

### NS(=O)(=O)c1ccc(Nc2cnncn2)cc1

conformer: shape | relative energy (kcal/mol)
- 1: H18-N1-S2-O3 130°; N1-S2-C5-C6 89°; C7-C8-N9-C10 -5°; C8-N9-C10-C11 -178° | 0.00
- 2: H18-N1-S2-O3 -129°; N1-S2-C5-C6 -88°; C7-C8-N9-C10 38°; C8-N9-C10-C11 12° | 0.66
- 3: H18-N1-S2-O3 126°; N1-S2-C5-C6 -96°; C7-C8-N9-C10 -149°; C8-N9-C10-C11 14° | 0.82

### NS(=O)(=O)c1ccc(O)cc1

- 1: H12-N1-S2-O3 4°; N1-S2-C5-C6 -93°; C7-C8-O9-H16 0° | 0.00
- 2: H12-N1-S2-O3 -180°; N1-S2-C5-C6 -85°; C7-C8-O9-H16 -179° | 0.02

### NS(=O)(=O)c1ccc(OC(=O)c2nc3c(o2)CCC3)cc1

- 1: H22-N1-S2-O3 8°; N1-S2-C5-C6 -81°; C7-C8-O9-C10 54°; C8-O9-C10-O11 2°; O9-C10-C12-N13 3° | 0.00
- 2: H22-N1-S2-O3 -132°; N1-S2-C5-C6 -92°; C7-C8-O9-C10 -133°; C8-O9-C10-O11 0°; O9-C10-C12-N13 -2° | 0.11
- 3: H22-N1-S2-O3 3°; N1-S2-C5-C6 -90°; C7-C8-O9-C10 -90°; C8-O9-C10-O11 -1°; O9-C10-C12-N13 -1° | 0.45
- 4: H22-N1-S2-O3 129°; N1-S2-C5-C6 87°; C7-C8-O9-C10 127°; C8-O9-C10-O11 0°; O9-C10-C12-N13 177° | 0.92
- 5: H22-N1-S2-O3 -130°; N1-S2-C5-C6 -90°; C7-C8-O9-C10 -91°; C8-O9-C10-O11 1°; O9-C10-C12-N13 180° | 1.26

### NS(=O)(=O)c1ccc(S(=O)(=O)[C@H]2CCCCCOC2)nn1

- 1: H22-N1-S2-O3 13°; N1-S2-C5-C6 -127°; C7-C8-S9-O10 -103°; C8-S9-C12-C13 177° | 0.00
- 2: H22-N1-S2-O3 13°; N1-S2-C5-C6 -124°; C7-C8-S9-O10 6°; C8-S9-C12-C13 -74° | 0.13
- 3: H22-N1-S2-O3 13°; N1-S2-C5-C6 -126°; C7-C8-S9-O10 -114°; C8-S9-C12-C13 -46° | 0.71
- 4: H22-N1-S2-O3 12°; N1-S2-C5-C6 -128°; C7-C8-S9-O10 -8°; C8-S9-C12-C13 -68° | 1.12
- 5: H22-N1-S2-O3 146°; N1-S2-C5-C6 -130°; C7-C8-S9-O10 -16°; C8-S9-C12-C13 -70° | 1.17

### NS(=O)(=O)c1ccc(S(=O)(=O)c2cnccn2)nn1

- 1: H20-N1-S2-O3 174°; N1-S2-C5-C6 148°; C7-C8-S9-O10 120°; C8-S9-C12-C13 -122° | 0.00
- 2: H20-N1-S2-O3 -123°; N1-S2-C5-C6 -128°; C7-C8-S9-O10 118°; C8-S9-C12-C13 -125° | 1.04
- 3: H20-N1-S2-O3 -146°; N1-S2-C5-C6 126°; C7-C8-S9-O10 -16°; C8-S9-C12-C13 -121° | 1.32

### NS(=O)(=O)c1ccc([N+](=O)[O-])cn1

- 1: H14-N1-S2-O3 -173°; N1-S2-C5-C6 -141°; C7-C8-N9-O10 0° | 0.00
- 2: H14-N1-S2-O3 11°; N1-S2-C5-C6 -125°; C7-C8-N9-O10 -2° | 0.99
- 3: H14-N1-S2-O3 -4°; N1-S2-C5-C6 0°; C7-C8-N9-O10 -179° | 3.49